Conformers (computed, isolated molecules, atoms numbered as in the SMILES, hydrogens last, from a machine-learned potential, ±0.4 kJ/mol)

**CC(C)(C)[C@H]1C[C@H]2C[C@H](COc3nn[nH]n3)SCCC[C@@H]2S1**

conformer	shape	energy above the lowest (kJ/mol)
1	C1-C2-C5-C6 179°; C8-C9-C10-O11 50°; C9-C10-O11-C12 74°; C10-O11-C12-N13 0°	0.0
2	C1-C2-C5-C6 61°; C8-C9-C10-O11 171°; C9-C10-O11-C12 -74°; C10-O11-C12-N13 -1°	4.6
3	C1-C2-C5-C6 180°; C8-C9-C10-O11 -64°; C9-C10-O11-C12 -179°; C10-O11-C12-N13 1°	6.7
4	C1-C2-C5-C6 61°; C8-C9-C10-O11 164°; C9-C10-O11-C12 177°; C10-O11-C12-N13 -180°	8.3
5	C1-C2-C5-C6 177°; C8-C9-C10-O11 54°; C9-C10-O11-C12 75°; C10-O11-C12-N13 2°	10.5

**CC(C)(C)[C@H]1C[C@@H]2C[C@H](COc3nn[nH]n3)SCCC[C@@H]2S1**

conformer	shape	energy above the lowest (kJ/mol)
1	C1-C2-C5-C6 -60°; C8-C9-C10-O11 50°; C9-C10-O11-C12 75°; C10-O11-C12-N13 2°	0.0
2	C1-C2-C5-C6 61°; C8-C9-C10-O11 -62°; C9-C10-O11-C12 -178°; C10-O11-C12-N13 -2°	2.0
3	C1-C2-C5-C6 177°; C8-C9-C10-O11 58°; C9-C10-O11-C12 -175°; C10-O11-C12-N13 2°	4.9
4	C1-C2-C5-C6 179°; C8-C9-C10-O11 -62°; C9-C10-O11-C12 180°; C10-O11-C12-N13 -2°	5.7
5	C1-C2-C5-C6 -60°; C8-C9-C10-O11 55°; C9-C10-O11-C12 -99°; C10-O11-C12-N13 173°	6.0

**C=CN[C@H](C=C)C(=O)O**

conformer	shape	energy above the lowest (kJ/mol)
1	C1-C2-N3-C4 18°; C2-N3-C4-C5 -88°; N3-C4-C5-C6 -3°; N3-C4-C7-O8 1°; C4-C7-O9-H18 -180°	0.0
2	C1-C2-N3-C4 15°; C2-N3-C4-C5 -170°; N3-C4-C5-C6 9°; N3-C4-C7-O8 26°; C4-C7-O9-H18 -177°	6.7
3	C1-C2-N3-C4 -17°; C2-N3-C4-C5 -162°; N3-C4-C5-C6 -14°; N3-C4-C7-O8 -158°; C4-C7-O9-H18 -7°	8.6
4	C1-C2-N3-C4 -154°; C2-N3-C4-C5 -84°; N3-C4-C5-C6 -6°; N3-C4-C7-O8 -3°; C4-C7-O9-H18 180°	9.4
5	C1-C2-N3-C4 16°; C2-N3-C4-C5 -84°; N3-C4-C5-C6 135°; N3-C4-C7-O8 -16°; C4-C7-O9-H18 -9°; hydrogen bond N3-H···O8 2.14 Å	12.0

**C[C@H](Cc1ccc(C#N)cc1)OC(=O)CC(F)F**

conformer	shape	energy above the lowest (kJ/mol)
1	C1-C2-C3-C4 180°; C2-C3-C4-C5 93°; C1-C2-O12-C13 -135°; C2-O12-C13-O14 1°; O12-C13-C15-C16 146°	0.0
2	C1-C2-C3-C4 178°; C2-C3-C4-C5 -84°; C1-C2-O12-C13 -86°; C2-O12-C13-O14 1°; O12-C13-C15-C16 -149°	0.8
3	C1-C2-C3-C4 179°; C2-C3-C4-C5 96°; C1-C2-O12-C13 -86°; C2-O12-C13-O14 2°; O12-C13-C15-C16 -153°	0.8
4	C1-C2-C3-C4 73°; C2-C3-C4-C5 -103°; C1-C2-O12-C13 -157°; C2-O12-C13-O14 3°; O12-C13-C15-C16 46°	1.8
5	C1-C2-C3-C4 177°; C2-C3-C4-C5 94°; C1-C2-O12-C13 -86°; C2-O12-C13-O14 0°; O12-C13-C15-C16 148°	1.9